Tautomeric equilibria (computed, gas phase, 298.15 K, ±3 kJ/mol)

{"tautomer_a": "NC(=O)c1ccc2ccc(C(=O)O)cc2n1", "tautomer_b": "N=C(O)c1ccc2ccc(C(=O)O)cc2n1", "delta_h_a_to_b_kj_per_mol": 47.3, "delta_g_a_to_b_kj_per_mol": 49.7, "b_at_equilibrium": "<1"}
{"tautomer_a": "NC(=O)c1ccc2ccc(C(F)(F)F)cc2n1", "tautomer_b": "N=C(O)c1ccc2ccc(C(F)(F)F)cc2n1", "delta_h_a_to_b_kj_per_mol": 47.6, "delta_g_a_to_b_kj_per_mol": 49.9, "b_at_equilibrium": "<1"}
{"tautomer_a": "NC(=O)c1ccc2ccc(C3CC3)nc2c1", "tautomer_b": "N=C(O)c1ccc2ccc(C3CC3)nc2c1", "delta_h_a_to_b_kj_per_mol": 55.7, "delta_g_a_to_b_kj_per_mol": 57.5, "b_at_equilibrium": "<1"}